Computed conformers of NNC[C@H]1CCCC[C@H]1[C@](N)(O)c1nccc2nscc12 (isolated molecules, atoms numbered as in the SMILES, hydrogens last, from a machine-learned potential, ±0.004 eV)

conformer,shape,energy above the lowest (eV)
1,H22-N1-N2-C3 31°; N1-N2-C3-C4 -176°; N2-C3-C4-C5 155°; C8-C9-C10-N11 -176°; C9-C10-N11-H37 72°; C3 on C4 axial; C10 on C9 equatorial,0.000
2,H22-N1-N2-C3 82°; N1-N2-C3-C4 75°; N2-C3-C4-C5 69°; C8-C9-C10-N11 -45°; C9-C10-N11-H37 -54°; C3 on C4 axial; C10 on C9 equatorial; hydrogen bond O12-H···N14 1.91 Å,0.092
3,H22-N1-N2-C3 -159°; N1-N2-C3-C4 75°; N2-C3-C4-C5 84°; C8-C9-C10-N11 175°; C9-C10-N11-H37 179°; hydrogen bond O12-H···N14 1.91 Å,0.127
4,H22-N1-N2-C3 -88°; N1-N2-C3-C4 77°; N2-C3-C4-C5 62°; C8-C9-C10-N11 -52°; C9-C10-N11-H37 -175°; C3 on C4 axial; C10 on C9 equatorial,0.177
5,H22-N1-N2-C3 -86°; N1-N2-C3-C4 179°; N2-C3-C4-C5 -73°; C8-C9-C10-N11 178°; C9-C10-N11-H37 166°; C3 on C4 axial; C10 on C9 equatorial,0.194